Tautomers (computed, gas phase, 298.15 K, ±0.5 kcal/mol)

| tautomer A | tautomer B | ΔH (A to B) (kcal/mol) | ΔG (A to B) (kcal/mol) | B at equilibrium (%) |
| --- | --- | --- | --- | --- |
| CS(=O)(=O)CNC(O)=CN[N+](=O)[O-] | CS(=O)(=O)CNC(=O)CN[N+](=O)[O-] | -21.8 | -22.2 | >99 |
| CS(=O)(=O)CN=C(O)CN[N+](=O)[O-] | CS(=O)(=O)CNC(=O)CN[N+](=O)[O-] | -10.0 | -10.7 | >99 |
| CS(=O)(=O)CNC(O)=CS | CS(=O)(=O)CNC(=O)CS | -22.1 | -22.4 | >99 |
| CS(=O)(=O)CN=C(O)CS | CS(=O)(=O)CNC(=O)CS | -11.8 | -12.5 | >99 |
| CS(=O)(=O)CNC(O)C=S | CS(=O)(=O)CNC(=O)CS | -30.2 | -30.5 | >99 |
| CS(=O)(=O)OCC(O)=NCF | CS(=O)(=O)OCC(=O)NCF | -13.6 | -14.0 | >99 |
| CS(=O)(=O)OC=C(O)NCF | CS(=O)(=O)OCC(=O)NCF | -22.1 | -22.4 | >99 |